Cube of single atoms of H and Li, H2Li16, calculated:

Start (Å):
Li (1.68, 0.01, 0.06); Li (3.29, -0.07, -0.06); Li (3.40, 1.41, -0.01); Li (3.38, 3.08, 0.05); Li (2.25, 3.37, 0.01); Li (0.47, 3.44, -0.02); Li (0.05, 2.33, 0.10); Li (-0.04, 0.00, 2.54); Li (2.38, -0.08, 3.39); Li (3.57, 0.56, 3.45); Li (3.48, 2.19, 3.47); Li (3.17, 3.34, 3.35); Li (1.49, 3.55, 3.45); Li (0.05, 3.30, 3.45); Li (-0.07, 1.63, 3.40); H (3.45, -0.04, 1.71); Li (3.39, 3.38, 1.70); H (0.02, 3.48, 1.80)

Relaxed: H2Li16
Energy released: 820 kcal/mol, ±2%

Heated to 2200 K, 1.5 ps at each temperature: HLi9, HLi2, Li2 and 3 Li

---

Ladder of single atoms of H and O, H10O7:

Start (Å):
H (-0.05, -0.08, 0.09); O (0.07, 0.98, 0.06); H (-0.04, 1.99, -0.04); H (0.02, 2.84, 0.11); H (-0.01, 3.93, -0.09); H (-0.02, 4.82, 0.07); H (-0.11, 5.80, 0.14); O (2.08, 0.00, -0.04); O (2.14, 1.08, 0.01); O (2.01, 1.90, -0.11); H (2.10, 2.91, 0.02); O (2.03, 3.89, -0.12); H (1.99, 4.75, -0.04); H (1.93, 5.78, 0.02); H (1.03, 1.07, 0.01); O (0.98, 3.11, -0.08); O (1.05, 4.94, 0.01)

Relaxed: 4 H2O, O2 (oxygen), HO and H
Energy released: 67.3 eV, ±2%

Relaxed positions (Å):
H (-0.29, 0.61, -1.06); O (0.31, 0.99, -0.42); H (-0.18, 1.71, 0.02); H (-0.53, 3.93, 0.45); H (-1.05, 3.14, 1.65); H (-3.34, 5.30, 0.52); H (0.62, 5.70, -0.78); O (3.52, -0.32, -1.31); O (3.46, 0.58, -0.47); O (2.73, 1.90, -1.08); H (2.86, 3.17, 0.26); O (2.74, 3.89, 0.90); H (3.62, 4.19, 1.14); H (1.40, 4.96, 0.34); H (1.80, 1.56, -0.93); O (-0.96, 3.10, 0.70); O (0.52, 5.32, 0.10)

---

Pair of linked rings of single atoms of C and O, C12O12:

Start (Å):
O 2.72 0.04 0.01
C 2.36 1.26 -0.01
O 1.32 2.25 -0.09
O 0.01 2.51 0.04
C -1.34 2.36 -0.07
C -2.19 1.34 -0.05
C -2.54 0.02 -0.03
O -2.11 -1.30 0.00
C -1.19 -2.37 -0.00
O 0.11 -2.52 -0.07
O 1.34 -2.20 -0.03
C 2.29 -1.22 -0.01
O 5.16 0.05 0.08
O 5.00 -0.19 1.34
C 3.93 -0.04 2.29
C 2.60 -0.05 2.47
C 1.38 0.04 2.37
C 0.48 -0.00 1.28
C 0.18 0.01 0.10
O 0.49 -0.02 -1.17
O 1.26 -0.06 -2.22
O 2.72 -0.00 -2.57
C 3.82 -0.03 -2.17
O 4.90 0.07 -1.33

Relaxed: C5O2, C3O2, 2 CO2, 2 CO (carbon monoxide) and 2 O
Energy released: 4384 kJ/mol, ±2%

Heated to 2200 K, 1.5 ps at each temperature: C5O2, C3O2, 2 CO2, 2 CO and O2